# Conformers of C[Si](C)(C)[C@H]1C[C@H](C[C@H](N)S(C)(=O)=O)S[C@H]1F (computed, gas phase, atoms numbered as in the SMILES, hydrogens last, machine-learned potential, ±0.1 kcal/mol)

conformer	shape	energy above the lowest (kcal/mol)
1	C1-Si2-C5-C6 76°; C6-C7-C8-C9 179°; C7-C8-C9-N10 -69°; C8-C9-N10-H34 179°; C8-C9-S11-C12 -67°	0.00
2	C1-Si2-C5-C6 -166°; C6-C7-C8-C9 -178°; C7-C8-C9-N10 -65°; C8-C9-N10-H34 168°; C8-C9-S11-C12 -172°	0.41
3	C1-Si2-C5-C6 -166°; C6-C7-C8-C9 -175°; C7-C8-C9-N10 -61°; C8-C9-N10-H34 -49°; C8-C9-S11-C12 -173°	0.71
4	C1-Si2-C5-C6 73°; C6-C7-C8-C9 82°; C7-C8-C9-N10 -70°; C8-C9-N10-H34 -180°; C8-C9-S11-C12 -63°	1.82
5	C1-Si2-C5-C6 -166°; C6-C7-C8-C9 70°; C7-C8-C9-N10 -81°; C8-C9-N10-H34 -67°; C8-C9-S11-C12 -175°	2.80